Proton affinities (calculated, gas phase, 298.15 K, ±0.5 kcal/mol)

COP(=O)(OC)OCS(C)(=O)=O

ion formed,atom,proton affinity (kcal/mol)
COP(=[OH+])(OC)OCS(C)(=O)=O,O,214.0
COP(=O)(OCS(C)(=O)=O)[OH+]C,O,193.9

COP(=O)(OC)OC[N+](=O)[O-]

ion formed,atom,proton affinity (kcal/mol)
COP(=[OH+])(OC)OC[N+](=O)[O-],O,207.0
COP(=O)(OC[N+](=O)[O-])[OH+]C,O,186.6
COP(=O)(OC)[OH+]C[N+](=O)[O-],O,173.7

COP(=O)(OC)OCc1ccc(C#N)cc1

ion formed,atom,proton affinity (kcal/mol)
COP(=[OH+])(OC)OCc1ccc(C#N)cc1,O,211.0
COP(=O)(OC)OCc1ccc(C#[NH+])cc1,N,196.9
COP(=O)(OCc1ccc(C#N)cc1)[OH+]C,O,185.4
COP(=O)(OC)[OH+]Cc1ccc(C#N)cc1,O,183.2